**Computed conformers (gas phase, atoms numbered as in the SMILES, hydrogens last, ±0.1 kcal/mol)**

CCOc1[nH]cnc1C(=O)O:

| conformer | shape | relative energy (kcal/mol) |
| --- | --- | --- |
| 1 | C1-C2-O3-C4 -67°; C2-O3-C4-N5 161°; N7-C8-C9-O10 178°; C8-C9-O11-H19 0°; hydrogen bond O11-H···N7 1.99 Å | 0.00 |
| 2 | C1-C2-O3-C4 180°; C2-O3-C4-N5 -180°; N7-C8-C9-O10 180°; C8-C9-O11-H19 0°; hydrogen bond O11-H···N7 1.97 Å | 0.40 |
| 3 | C1-C2-O3-C4 -69°; C2-O3-C4-N5 -87°; N7-C8-C9-O10 179°; C8-C9-O11-H19 0°; hydrogen bond O11-H···N7 2.06 Å | 3.35 |
| 4 | C1-C2-O3-C4 -175°; C2-O3-C4-N5 -122°; N7-C8-C9-O10 -179°; C8-C9-O11-H19 -179° | 3.42 |
| 5 | C1-C2-O3-C4 144°; C2-O3-C4-N5 125°; N7-C8-C9-O10 180°; C8-C9-O11-H19 179° | 3.58 |

CCOc1[nH]nc(C(=O)[C@H]2C[C@H](C(C)(C)C)[C@](N)(C#N)S2)c1OC:

| conformer | shape | relative energy (kcal/mol) |
| --- | --- | --- |
| 1 | C1-C2-O3-C4 -69°; C2-O3-C4-N5 164°; N6-C7-C8-O9 170°; C7-C8-C10-C11 174°; C11-C12-C13-C14 76° | 0.00 |
| 2 | C1-C2-O3-C4 -180°; C2-O3-C4-N5 -135°; N6-C7-C8-O9 177°; C7-C8-C10-C11 172°; C11-C12-C13-C14 77° | 0.68 |
| 3 | C1-C2-O3-C4 72°; C2-O3-C4-N5 -146°; N6-C7-C8-O9 171°; C7-C8-C10-C11 176°; C11-C12-C13-C14 -165° | 1.79 |
| 4 | C1-C2-O3-C4 -71°; C2-O3-C4-N5 121°; N6-C7-C8-O9 1°; C7-C8-C10-C11 173°; C11-C12-C13-C14 77° | 3.38 |
| 5 | C1-C2-O3-C4 177°; C2-O3-C4-N5 -174°; N6-C7-C8-O9 -159°; C7-C8-C10-C11 -94°; C11-C12-C13-C14 -44°; hydrogen bond N18-H···N6 2.24 Å | 4.36 |

CCOc1[nH]nc(C(=O)[C@H]2C[C@@H](C(C)(C)C)[C@@](N)(C#N)S2)c1OC:

| conformer | shape | relative energy (kcal/mol) |
| --- | --- | --- |
| 1 | C1-C2-O3-C4 -77°; C2-O3-C4-N5 172°; N6-C7-C8-O9 172°; C7-C8-C10-C11 175°; C11-C12-C13-C14 42° | 0.00 |
| 2 | C1-C2-O3-C4 -179°; C2-O3-C4-N5 179°; N6-C7-C8-O9 171°; C7-C8-C10-C11 174°; C11-C12-C13-C14 -78° | 0.04 |
| 3 | C1-C2-O3-C4 86°; C2-O3-C4-N5 172°; N6-C7-C8-O9 176°; C7-C8-C10-C11 174°; C11-C12-C13-C14 41° | 0.55 |
| 4 | C1-C2-O3-C4 -179°; C2-O3-C4-N5 177°; N6-C7-C8-O9 -166°; C7-C8-C10-C11 -64°; C11-C12-C13-C14 43° | 1.37 |
| 5 | C1-C2-O3-C4 -91°; C2-O3-C4-N5 -167°; N6-C7-C8-O9 -174°; C7-C8-C10-C11 -62°; C11-C12-C13-C14 -75° | 2.01 |

CCOc1[nH]nc2c1C[C@]2(C(=O)OC)[N+](=O)[O-]:

| conformer | shape | relative energy (kcal/mol) |
| --- | --- | --- |
| 1 | C1-C2-O3-C4 179°; C2-O3-C4-N5 178°; C9-C10-C11-O12 7°; C10-C11-O13-C14 -179°; C9-C10-N15-O16 -101° | 0.00 |
| 2 | C1-C2-O3-C4 -77°; C2-O3-C4-N5 174°; C9-C10-C11-O12 14°; C10-C11-O13-C14 -178°; C9-C10-N15-O16 -110° | 0.19 |
| 3 | C1-C2-O3-C4 77°; C2-O3-C4-N5 -175°; C9-C10-C11-O12 8°; C10-C11-O13-C14 -179°; C9-C10-N15-O16 -101° | 0.32 |

CCOc1[nH]ncc1N(C)[C@H](O)OC(=O)c1cncnc1/C=N/O:

| conformer | shape | relative energy (kcal/mol) |
| --- | --- | --- |
| 1 | C1-C2-O3-C4 71°; C2-O3-C4-N5 -165°; C7-C8-N9-C10 -79°; C8-N9-C11-O12 -86°; N9-C11-O12-H36 174°; hydrogen bond O12-H···O15 2.10 Å | 0.00 |
| 2 | C1-C2-O3-C4 -176°; C2-O3-C4-N5 -108°; C7-C8-N9-C10 74°; C8-N9-C11-O12 -102°; N9-C11-O12-H36 178°; hydrogen bond O12-H···O15 2.05 Å | 0.15 |
| 3 | C1-C2-O3-C4 -70°; C2-O3-C4-N5 164°; C7-C8-N9-C10 -49°; C8-N9-C11-O12 53°; N9-C11-O12-H36 -53° | 0.57 |
| 4 | C1-C2-O3-C4 -62°; C2-O3-C4-N5 156°; C7-C8-N9-C10 -39°; C8-N9-C11-O12 170°; N9-C11-O12-H36 -50° | 0.73 |
| 5 | C1-C2-O3-C4 -171°; C2-O3-C4-N5 157°; C7-C8-N9-C10 -43°; C8-N9-C11-O12 176°; N9-C11-O12-H36 -49° | 1.83 |

CCOc1[nH]ncc1N(C)[C@H](O)OC(=O)c1cncnc1/C=N\O:

| conformer | shape | relative energy (kcal/mol) |
| --- | --- | --- |
| 1 | C1-C2-O3-C4 -171°; C2-O3-C4-N5 -91°; C7-C8-N9-C10 -27°; C8-N9-C11-O12 -173°; N9-C11-O12-H36 173°; hydrogen bond O12-H···O15 2.14 Å | 0.00 |
| 2 | C1-C2-O3-C4 180°; C2-O3-C4-N5 2°; C7-C8-N9-C10 -106°; C8-N9-C11-O12 75°; N9-C11-O12-H36 169°; hydrogen bond O12-H···O15 2.11 Å | 0.00 |
| 3 | C1-C2-O3-C4 -167°; C2-O3-C4-N5 155°; C7-C8-N9-C10 -44°; C8-N9-C11-O12 166°; N9-C11-O12-H36 160°; hydrogen bond O24-H···N20 1.72 Å | 0.94 |
| 4 | C1-C2-O3-C4 -68°; C2-O3-C4-N5 160°; C7-C8-N9-C10 80°; C8-N9-C11-O12 -165°; N9-C11-O12-H36 61° | 1.72 |
| 5 | C1-C2-O3-C4 -62°; C2-O3-C4-N5 148°; C7-C8-N9-C10 -34°; C8-N9-C11-O12 173°; N9-C11-O12-H36 -174° | 2.92 |